Bond dissociation enthalpy by substituent, computed (gas phase, 298.15 K, from a machine-learned potential, ±0.02 eV):

{"substituent": "aminomethyl", "molecule": "C#CCCN(C=O)CCN", "product": "C#CCCN([C]=O)CCN + [H]", "bond_dissociation_enthalpy_ev": 4.097}
{"substituent": "4-aminophenyl", "molecule": "C#CCCN(C=O)Cc1ccc(N)cc1", "product": "C#CCCN([C]=O)Cc1ccc(N)cc1 + [H]", "bond_dissociation_enthalpy_ev": 4.102}
{"substituent": "2-furyl", "molecule": "C#CCCN(C=O)Cc1ccco1", "product": "C#CCCN([C]=O)Cc1ccco1 + [H]", "bond_dissociation_enthalpy_ev": 4.105}
{"substituent": "H", "molecule": "C#CCCN(C)C=O", "product": "C#CCCN(C)[C]=O + [H]", "bond_dissociation_enthalpy_ev": 4.109}
{"substituent": "vinyl", "molecule": "C#CCCN(C=O)CC=C", "product": "C#CCCN([C]=O)CC=C + [H]", "bond_dissociation_enthalpy_ev": 4.109}
{"substituent": "allyl", "molecule": "C#CCCN(C=O)CCC=C", "product": "C#CCCN([C]=O)CCC=C + [H]", "bond_dissociation_enthalpy_ev": 4.113}
{"substituent": "hydroxy", "molecule": "C#CCCN(C=O)CO", "product": "C#CCCN([C]=O)CO + [H]", "bond_dissociation_enthalpy_ev": 4.129}
{"substituent": "difluoromethyl", "molecule": "C#CCCN(C=O)CC(F)F", "product": "C#CCCN([C]=O)CC(F)F + [H]", "bond_dissociation_enthalpy_ev": 4.142}